Calculated conformers (gas phase, atoms numbered as in the SMILES, hydrogens last, ±0.4 kJ/mol):

**O=S(=O)(N[C@H]1CC[C@H]2CCCC[C@@H]2NC1)c1cccs1**

conformer: shape, relative energy (kJ/mol)
1: O1-S2-N4-C5 161°; S2-N4-C5-C6 148°; O1-S2-C16-C17 32°; C7 on C8 equatorial; N14 on C13 equatorial, 0.0
2: O1-S2-N4-C5 -52°; S2-N4-C5-C6 128°; O1-S2-C16-C17 -160°; C7 on C8 equatorial; N14 on C13 equatorial, 0.3
3: O1-S2-N4-C5 -163°; S2-N4-C5-C6 135°; O1-S2-C16-C17 138°; C7 on C8 equatorial; N14 on C13 equatorial, 9.1
4: O1-S2-N4-C5 154°; S2-N4-C5-C6 72°; O1-S2-C16-C17 61°; C7 on C8 equatorial; N14 on C13 equatorial, 9.1
5: O1-S2-N4-C5 -151°; S2-N4-C5-C6 154°; O1-S2-C16-C17 130°; C7 on C8 equatorial; N14 on C13 equatorial, 9.3

**O=S(=O)(N[C@H]1CC[C@@H]2CCCC[C@H]2NC1)c1cccs1**

1: O1-S2-N4-C5 180°; S2-N4-C5-C6 87°; O1-S2-C16-C17 -142°; C7 on C8 equatorial; N14 on C13 equatorial, 0.0
2: O1-S2-N4-C5 176°; S2-N4-C5-C6 140°; O1-S2-C16-C17 21°; C7 on C8 equatorial; N14 on C13 equatorial, 3.2
3: O1-S2-N4-C5 -19°; S2-N4-C5-C6 163°; O1-S2-C16-C17 -23°; C7 on C8 equatorial; N14 on C13 equatorial, 8.4
4: O1-S2-N4-C5 176°; S2-N4-C5-C6 -82°; O1-S2-C16-C17 150°; C7 on C8 equatorial; N14 on C13 equatorial, 8.8
5: O1-S2-N4-C5 176°; S2-N4-C5-C6 135°; O1-S2-C16-C17 -27°; C7 on C8 equatorial; N14 on C13 equatorial, 14.5